Heats of reaction, calculated (isolated molecules, 298.15 K, machine-learned potential, ±3 kJ/mol)

reaction	type	ΔH (kJ/mol)	Gibbs energy of reaction (kJ/mol)	log10 K
C=CC(S)OCC=CC + methane (C) ⇌ C=CC(S)OC + CC=CC	exchange of groups with methane	18	9	-1.6
C=CC(S)OCC=CC + hydrogen ([H][H]) ⇌ CC=CCOC(S)CC	hydrogenation of the C=C bond	-135	-100	17.5
C=CC(S)OCC=CCC + hydrogen ([H][H]) ⇌ C=CC(S)OCCCCC	hydrogenation of the C=C bond	-121	-87	15.2
C=CC(S)OCC=CCC + water (O) ⇌ CCC=CCOC(S)C(C)O	addition of water to the C=C bond	-62	-15	2.7
C=CC(S)OCC=COC + bromine (BrBr) ⇌ COC=CCOC(S)C(Br)CBr	addition of bromine to the C=C bond	-122	-70	12.3
C=CC(S)OCC=COC + hydrogen ([H][H]) ⇌ C=CC(S)OCCCOC	hydrogenation of the C=C bond	-103	-68	12.0
C=CC([SiH3])OCC=CC(C)C + bromine (BrBr) ⇌ CC(C)C=CCOC([SiH3])C(Br)CBr	addition of bromine to the C=C bond	-117	-67	11.7
C=CC([SiH3])OCC=CC(C)C + hydrogen bromide (Br) ⇌ CC(C)C=CCOC([SiH3])C(C)Br	addition of hydrogen bromide to the C=C bond	-77	-30	5.2
C=CC([SiH3])OCC=CC=O + methylamine (CN) ⇌ C=CC([SiH3])OCC=CC=NC + water (O)	imine formation with methylamine	-22	-15	2.6
C=CC([SiH3])OCC=CC=O + chlorine (ClCl) ⇌ C=CC([SiH3])(Cl)OCC=CC=O + hydrogen chloride (Cl)	chlorination of a saturated carbon	-131	-126	22.0
C=CC=CCOC(C=C)C=O + hydrogen bromide (Br) ⇌ C=CC=CCOC(C=O)C(C)Br	addition of hydrogen bromide to the C=C bond	-76	-30	5.3
C=CC=CCOC(C=C)C=O + methanol (CO) ⇌ C=CC=CCOC(C=C)C(O)OC	addition of methanol to the carbonyl group	-51	4	-0.7
C=CC=CCOC(C=C)OC + ethylene (C=C) ⇌ C=CC(OC)OCC1C=CCCC1	Diels-Alder reaction with ethylene	-169	-109	19.1
C=CC=CCOC(C=C)OC + 1,3-butadiene (C=CC=C) ⇌ C=CC(OC)OCC1CC=CCC1C=C	Diels-Alder reaction with 1,3-butadiene	-147	-81	14.3
C=CC=CCOC(F)C=C + hydrogen bromide (Br) ⇌ C=CC(F)OCC=CC(C)Br	addition of hydrogen bromide to the C=C bond	-62	-15	2.7
C=CC=CCOC(F)C=C + 1,3-butadiene (C=CC=C) ⇌ C=CC(F)OCC1CC=CCC1C=C	Diels-Alder reaction with 1,3-butadiene	-151	-89	15.7